Isomers of C13H25N3OS (calculated, gas phase, 298.15 K, ±1.2 kJ/mol):

| isomer | enthalpy above the lowest of these (kJ/mol) |
| --- | --- |
| C1CNCS[C@@H](N[C@H]2CC[C@@H]3COCN[C@@H]3C2)C1 | 0.0 |
| C1CNCS[C@@H](N[C@@H]2CC[C@H]3COCN[C@@H]3C2)C1 | 12.0 |
| C1CNCS[C@@H](N[C@@H]2CC[C@H]3COCN[C@H]3C2)C1 | 28.5 |
| C1CNCS[C@@H](N[C@@H]2CC[C@@H]3COCN[C@H]3C2)C1 | 37.2 |